## Enthalpies of homolysis (calculated, isolated molecules, 298.15 K, ±0.5 kcal/mol)

### NNc1cccc2ccccc12

| bond | radicals formed | enthalpy of homolysis (kcal/mol) |
| --- | --- | --- |
| N-N | [NH2] + [NH]c1cccc2ccccc12 | 50.0 |
| N-H | N[N]c1cccc2ccccc12 + [H] | 74.1 |
| N-H | [NH]Nc1cccc2ccccc12 + [H] | 80.6 |
| C-N | [NH]N + [c]1cccc2ccccc12 | 83.9 |
| C-H | NNc1cccc2ccc[c]c12 + [H] | 110.9 |
| C-H | NNc1c[c]cc2ccccc12 + [H] | 112.5 |
| C-H | NNc1[c]ccc2ccccc12 + [H] | 112.6 |
| C-H | NNc1cccc2c[c]ccc12 + [H] | 112.8 |
| C-H | NNc1cccc2cc[c]cc12 + [H] | 112.8 |
| C-H | NNc1cccc2[c]cccc12 + [H] | 113.0 |
| C-H | NNc1cc[c]c2ccccc12 + [H] | 114.0 |

### CC(C)(C)CCCC(F)(F)F

| bond | radicals formed | enthalpy of homolysis (kcal/mol) |
| --- | --- | --- |
| C-C | C[C](C)C + [CH2]CCC(F)(F)F | 86.3 |
| C-C | [CH3] + C[C](C)CCCC(F)(F)F | 87.0 |
| C-C | [CH2]C(C)(C)C + [CH2]CC(F)(F)F | 90.0 |
| C-C | [CH2]CC(C)(C)C + [CH2]C(F)(F)F | 92.6 |
| C-H | CC(C)(C)C[CH]CC(F)(F)F + [H] | 99.0 |
| C-H | CC(C)(C)[CH]CCC(F)(F)F + [H] | 99.7 |
| C-H | [CH2]C(C)(C)CCCC(F)(F)F + [H] | 102.0 |
| C-C | [CH2]CCC(C)(C)C + F[C](F)F | 102.1 |
| C-H | CC(C)(C)CC[CH]C(F)(F)F + [H] | 102.2 |
| C-F | CC(C)(C)CCC[C](F)F + [F] | 127.9 |

### CC(C)(C)CCc1cccc([N+](=O)[O-])c1

| bond | radicals formed | enthalpy of homolysis (kcal/mol) |
| --- | --- | --- |
| C-N | CC(C)(C)CCc1c[c]ccc1 + O=[N+][O-] | 73.9 |
| C-C | [CH2]C(C)(C)C + [CH2]c1cccc([N+](=O)[O-])c1 | 78.0 |
| C-C | [CH3] + C[C](C)CCc1cccc([N+](=O)[O-])c1 | 86.3 |
| C-C | C[C](C)C + [CH2]Cc1cccc([N+](=O)[O-])c1 | 86.7 |
| C-H | CC(C)(C)C[CH]c1cccc([N+](=O)[O-])c1 + [H] | 87.6 |
| C-H | CC(C)(C)[CH]Cc1cccc([N+](=O)[O-])c1 + [H] | 99.9 |
| C-H | [CH2]C(C)(C)CCc1cccc([N+](=O)[O-])c1 + [H] | 101.9 |
| C-C | [CH2]CC(C)(C)C + O=[N+]([O-])c1c[c]ccc1 | 103.7 |
| C-H | CC(C)(C)CCc1[c]ccc([N+](=O)[O-])c1 + [H] | 113.2 |
| C-H | CC(C)(C)CCc1c[c]cc([N+](=O)[O-])c1 + [H] | 113.2 |
| C-H | CC(C)(C)CCc1[c]c([N+](=O)[O-])ccc1 + [H] | 115.3 |
| C-H | CC(C)(C)CCc1cc[c]c([N+](=O)[O-])c1 + [H] | 115.7 |

### C=CC1CCN(SC)C1

| bond | radicals formed | enthalpy of homolysis (kcal/mol) |
| --- | --- | --- |
| C-S | C=CC1CCN([S])C1 + [CH3] | 54.7 |
| N-S | C=CC1CC[N]C1 + C[S] | 57.5 |
| C-H | C=C[C]1CCN(SC)C1 + [H] | 82.1 |
| C-H | C=CC1[CH]N(SC)CC1 + [H] | 90.5 |
| C-H | C=CC1C[CH]N(SC)C1 + [H] | 90.5 |
| C-H | [CH2]SN1CCC(C=C)C1 + [H] | 93.8 |
| C-C | [CH]=C + CSN1C[CH]CC1 | 97.2 |
| C-H | C=CC1[CH]CN(SC)C1 + [H] | 97.6 |
| C-H | C=[C]C1CCN(SC)C1 + [H] | 107.5 |
| C-H | [CH]=CC1CCN(SC)C1 + [H] | 110.7 |

### COP(OC)OCC(F)F

| bond | radicals formed | enthalpy of homolysis (kcal/mol) |
| --- | --- | --- |
| C-O | COP([O])OC + [CH2]C(F)F | 59.6 |
| C-O | [CH3] + COP([O])OCC(F)F | 59.8 |
| C-C | [CH2]OP(OC)OC + F[CH]F | 92.9 |
| O-P | C[O] + CO[P]OCC(F)F | 95.6 |
| O-P | CO[P]OC + [O]CC(F)F | 97.0 |
| C-H | COP(OC)O[CH]C(F)F + [H] | 98.1 |
| C-H | [CH2]OP(OC)OCC(F)F + [H] | 98.7 |
| C-H | COP(OC)OC[C](F)F + [H] | 102.2 |
| C-F | COP(OC)OC[CH]F + [F] | 120.6 |

### COc1ccc(-c2ncccn2)cc1

| bond | radicals formed | enthalpy of homolysis (kcal/mol) |
| --- | --- | --- |
| C-O | [CH3] + [O]c1ccc(-c2ncccn2)cc1 | 63.9 |
| C-H | [CH2]Oc1ccc(-c2ncccn2)cc1 + [H] | 97.7 |
| C-O | C[O] + [c]1ccc(-c2ncccn2)cc1 | 102.5 |
| C-H | COc1ccc(-c2n[c]ccn2)cc1 + [H] | 105.8 |
| C-H | COc1[c]cc(-c2ncccn2)cc1 + [H] | 112.5 |
| C-H | COc1c[c]c(-c2ncccn2)cc1 + [H] | 113.7 |
| C-H | COc1ccc(-c2nc[c]cn2)cc1 + [H] | 114.8 |
| C-C | COc1cc[c]cc1 + [c]1ncccn1 | 119.3 |

### COC(=O)CC(C)SC

| bond | radicals formed | enthalpy of homolysis (kcal/mol) |
| --- | --- | --- |
| C-S | C[CH]CC(=O)OC + C[S] | 71.9 |
| C-S | COC(=O)CC(C)[S] + [CH3] | 73.9 |
| C-C | [CH2]C(=O)OC + C[CH]SC | 78.6 |
| C-C | COC(=O)C[CH]SC + [CH3] | 82.8 |
| C-O | [CH3] + CSC(C)CC([O])=O | 87.9 |
| C-H | COC(=O)C[C](C)SC + [H] | 91.7 |
| C-C | CO[C]=O + [CH2]C(C)SC | 92.6 |
| C-H | [CH2]SC(C)CC(=O)OC + [H] | 93.2 |
| C-H | COC(=O)[CH]C(C)SC + [H] | 93.4 |
| C-H | [CH2]OC(=O)CC(C)SC + [H] | 99.4 |
| C-O | C[O] + CSC(C)C[C]=O | 100.1 |
| C-H | [CH2]C(CC(=O)OC)SC + [H] | 100.7 |

### O=S(=O)(O)OC1CCCCC1

| bond | radicals formed | enthalpy of homolysis (kcal/mol) |
| --- | --- | --- |
| O-S | O=[S](=O)O + [O]C1CCCCC1 | 86.4 |
| O-S | O=[S](=O)OC1CCCCC1 + [OH] | 93.0 |
| C-O | [O]S(=O)(=O)O + [CH]1CCCCC1 | 93.5 |
| C-H | O=S(=O)(O)OC1C[CH]CCC1 + [H] | 99.2 |
| C-H | O=S(=O)(O)OC1CC[CH]CC1 + [H] | 99.5 |
| C-H | O=S(=O)(O)O[C]1CCCCC1 + [H] | 99.8 |
| C-H | O=S(=O)(O)OC1[CH]CCCC1 + [H] | 100.1 |
| O-H | [O]S(=O)(=O)OC1CCCCC1 + [H] | 108.7 |